# Spider of single atoms of Ca and F, Ca15F24, computed

Start (Å):
F (2.38, 0.04, -0.08); Ca (1.36, 1.86, -0.03); F (-0.53, 2.12, 0.08); F (-1.80, 0.78, 0.08); F (-1.96, -1.07, 0.05); F (-0.48, -2.13, 0.03); Ca (1.49, -1.90, -0.05); F (4.04, 1.61, 1.01); Ca (5.89, 2.42, 1.81); F (7.17, 3.10, 0.16); F (8.44, 3.58, -1.60); F (1.76, 4.17, 1.14); F (2.36, 5.94, 1.81); F (2.83, 7.06, 0.14); F (3.43, 8.51, -1.49); F (-1.88, 4.07, 1.16); F (-2.47, 5.77, 1.77); Ca (-2.91, 7.13, 0.03); Ca (-3.55, 8.48, -1.53); Ca (-4.12, 1.72, 1.10); F (-5.88, 2.22, 1.72); F (-7.21, 3.03, 0.23); Ca (-8.53, 3.47, -1.48); Ca (-4.12, -1.79, 0.96); Ca (-5.86, -2.47, 1.81); F (-7.08, -3.04, 0.12); F (-8.51, -3.55, -1.51); Ca (-1.70, -4.12, 1.09); Ca (-2.46, -5.91, 1.76); Ca (-2.95, -7.13, 0.17); F (-3.43, -8.51, -1.62); F (1.69, -4.14, 1.02); Ca (2.45, -5.84, 1.82); F (3.07, -7.17, 0.13); F (3.63, -8.50, -1.45); F (4.11, -1.60, 1.04); F (5.93, -2.35, 1.80); Ca (7.21, -2.92, 0.22); Ca (8.60, -3.50, -1.59)

Relaxed: Ca15F24
Energy released: 2198 kcal/mol, ±2%

# Spring of single atoms of O, O25

Start (Å):
O 1.96 0.04 0.02
O 1.55 1.19 0.17
O 0.48 1.83 0.60
O -0.76 1.83 0.72
O -1.61 1.06 1.00
O -1.90 -0.06 1.23
O -1.35 -1.29 1.60
O -0.37 -1.99 1.78
O 0.82 -1.67 2.08
O 1.76 -0.86 2.37
O 1.91 0.31 2.67
O 1.24 1.35 2.80
O 0.23 1.88 3.06
O -0.96 1.63 3.28
O -1.89 0.63 3.74
O -1.84 -0.53 3.99
O -1.12 -1.58 4.15
O 0.02 -1.85 4.49
O 1.07 -1.56 4.65
O 1.84 -0.48 4.90
O 1.90 0.73 5.27
O 1.01 1.59 5.43
O -0.12 1.94 5.81
O -1.16 1.49 5.94
O -1.93 0.43 6.24

Relaxed: 5 O3 and 5 O2 (oxygen)
Energy released: 1372 kcal/mol, ±2%

Relaxed positions (Å):
O (0.34, 0.53, 0.17); O (1.37, 0.78, -0.41); O (-0.60, 3.65, 0.28); O (-1.65, 4.02, -0.19); O (-3.33, 1.83, 1.68); O (-2.42, 1.14, 1.28); O (-1.09, -1.71, 1.83); O (-0.59, -2.52, 0.98); O (0.67, -2.47, 0.82); O (3.03, -0.68, 1.98); O (3.55, -0.17, 2.95); O (1.25, 2.37, 2.53); O (0.25, 1.89, 3.13); O (0.27, 0.65, 3.40); O (-2.80, -0.25, 4.15); O (-3.70, -0.98, 3.81); O (-0.91, -2.76, 4.61); O (0.23, -2.21, 4.70); O (1.08, -2.49, 3.79); O (2.05, -0.10, 5.84); O (2.91, 0.83, 5.83); O (2.61, 1.88, 5.17); O (-0.07, 1.92, 6.47); O (-0.93, 1.00, 6.28); O (-0.73, -0.11, 6.87)

Heated to 2200 K, 1.5 ps at each temperature: 4 O3, 6 O2 (oxygen) and O